Calculated isomers (gas phase, 298.15 K)

**C12H12F2O2 (±0.011 eV)**

isomer	ΔH relative to the lowest isomer listed (eV)
O=C1[C@H](Oc2ccccc2)CC[C@@H]1C(F)F	0.037
O=C1[C@H](Oc2ccccc2)CC[C@H]1C(F)F	0.000

**C6H12N2O2 (±0.02 eV)**

isomer	ΔH relative to the lowest isomer listed (eV)
C=C(C)[C@H](CN)C[N+](=O)[O-]	3.354
ON[C@]12CCC[C@H]1NCO2	1.954
CON1C[C@H](CN)CC1=O	1.864
C=CCOC(=O)NCCN	0.448
NC[C@H]1CO[C@H](C(N)=O)C1	0.000

**C10H13NO (±0.02 eV)**

isomer	ΔH relative to the lowest isomer listed (eV)
C=CO[C@H](/C=C/CC#N)C(=C)C	1.919
OC/C=N/CCc1ccccc1	0.237
CCC[C@H](C=O)c1ccncc1	0.000

**C12H15NO2 (±0.03 eV)**

isomer	ΔH relative to the lowest isomer listed (eV)
COc1ccc(C/N=C/CC(C)=O)cc1	0.788
COc1ccc(/C=N/CCC(C)=O)cc1	0.539
NCCC(=O)C(=O)CCc1ccccc1	0.019
CC(C)CC(=O)C(=O)Cc1ccncc1	0.000

**C14H13BN2O6 (±0.014 eV)**

isomer	ΔH relative to the lowest isomer listed (eV)
C=CC(=C)[C@H]1CC[C@](B(O)O)(C(=O)c2onc(C#N)c2C=O)O1	0.023
C=CC(=C)[C@H]1CC[C@@](B(O)O)(C(=O)c2onc(C#N)c2C=O)O1	0.000

**C5H9ClO2 (±0.008 eV)**

isomer	ΔH relative to the lowest isomer listed (eV)
OC[C@H]1COC[C@H]1Cl	0.038
OC[C@H]1COC[C@@H]1Cl	0.000